## Conformers, calculated (isolated molecules, atoms numbered as in the SMILES, hydrogens last, ±0.004 eV)

### CO[C@H]1[C@H](C(=O)CO)[C@@](C(C)(C)C)(S(=O)(=O)CO)[C@@]1(N)OP(C)C

conformer,shape,relative energy (eV)
1,C1-O2-C3-C4 150°; C3-C4-C5-O6 -14°; C4-C5-C7-O8 179°; C5-C7-O8-H32 10°; C4-C9-C10-C11 72°; hydrogen bond O8-H···O6 2.04 Å; hydrogen bond O18-H···O21 2.03 Å,0.000
2,C1-O2-C3-C4 160°; C3-C4-C5-O6 -15°; C4-C5-C7-O8 173°; C5-C7-O8-H32 13°; C4-C9-C10-C11 -177°; hydrogen bond O8-H···O6 2.07 Å; hydrogen bond O18-H···O15 2.00 Å,0.043
3,C1-O2-C3-C4 156°; C3-C4-C5-O6 -16°; C4-C5-C7-O8 -42°; C5-C7-O8-H32 78°; C4-C9-C10-C11 -175°; hydrogen bond O8-H···O15 2.11 Å; hydrogen bond O18-H···O15 2.02 Å,0.073
4,C1-O2-C3-C4 75°; C3-C4-C5-O6 171°; C4-C5-C7-O8 -177°; C5-C7-O8-H32 -8°; C4-C9-C10-C11 -166°; hydrogen bond O8-H···O6 2.00 Å; hydrogen bond O18-H···O16 2.20 Å,0.280
5,C1-O2-C3-C4 -36°; C3-C4-C5-O6 -164°; C4-C5-C7-O8 174°; C5-C7-O8-H32 0°; C4-C9-C10-C11 -159°; hydrogen bond O8-H···O6 2.02 Å; hydrogen bond O18-H···O16 2.11 Å,0.301

### CO[C@H]1[C@@H](C(=O)CO)[C@@](C(C)(C)C)(S(=O)(=O)CO)[C@]1(N)OP(C)C

conformer,shape,relative energy (eV)
1,C1-O2-C3-C4 170°; C3-C4-C5-O6 175°; C4-C5-C7-O8 -172°; C5-C7-O8-H32 -10°; C4-C9-C10-C11 -53°; hydrogen bond O8-H···O6 2.02 Å; hydrogen bond O18-H···O6 1.77 Å; hydrogen bond N20-H···O15 2.17 Å,0.000
2,C1-O2-C3-C4 99°; C3-C4-C5-O6 -30°; C4-C5-C7-O8 178°; C5-C7-O8-H32 -6°; C4-C9-C10-C11 -56°; hydrogen bond O8-H···O6 2.00 Å; hydrogen bond O18-H···N20 2.00 Å; hydrogen bond N20-H···O16 2.23 Å,0.126
3,C1-O2-C3-C4 171°; C3-C4-C5-O6 -6°; C4-C5-C7-O8 167°; C5-C7-O8-H32 11°; C4-C9-C10-C11 92°; hydrogen bond O8-H···O6 2.02 Å; hydrogen bond O18-H···O2 1.88 Å,0.135
4,C1-O2-C3-C4 156°; C3-C4-C5-O6 -177°; C4-C5-C7-O8 -67°; C5-C7-O8-H32 79°; C4-C9-C10-C11 -51°; hydrogen bond O8-H···O2 1.88 Å,0.217
5,C1-O2-C3-C4 64°; C3-C4-C5-O6 -168°; C4-C5-C7-O8 18°; C5-C7-O8-H32 47°; C4-C9-C10-C11 -52°; hydrogen bond O8-H···O16 2.25 Å; hydrogen bond O8-H···N20 2.16 Å,0.254